Enthalpies of homolysis (calculated, isolated molecules, 298.15 K, some bonds left out, ±0.019 eV)

CC(C)(C)C=[O+][O-]:

{"bond": "C-H", "radicals_formed": "CC(C)(C)[C]=[O+][O-] + hydrogen atom ([H])", "enthalpy_of_homolysis_ev": 4.574}
{"bond": "C-H", "radicals_formed": "[CH2]C(C)(C)C=[O+][O-] + hydrogen atom ([H])", "enthalpy_of_homolysis_ev": 4.412}
{"bond": "C-C", "radicals_formed": "methyl radical ([CH3]) + C[C](C)C=[O+][O-]", "enthalpy_of_homolysis_ev": 2.223}

FC(F)C=CP:

{"bond": "C-H", "radicals_formed": "FC(F)[C]=CP + hydrogen atom ([H])", "enthalpy_of_homolysis_ev": 4.827}
{"bond": "C-H", "radicals_formed": "FC(F)C=[C]P + hydrogen atom ([H])", "enthalpy_of_homolysis_ev": 4.499}
{"bond": "C-F", "radicals_formed": "fluorine atom ([F]) + F[CH]C=CP", "enthalpy_of_homolysis_ev": 4.492}
{"bond": "C-C", "radicals_formed": "F[CH]F + [CH]=CP", "enthalpy_of_homolysis_ev": 4.464}
{"bond": "C-H", "radicals_formed": "F[C](F)C=CP + hydrogen atom ([H])", "enthalpy_of_homolysis_ev": 3.864}
{"bond": "C-P", "radicals_formed": "[CH]=CC(F)F + [PH2]", "enthalpy_of_homolysis_ev": 3.559}
{"bond": "P-H", "radicals_formed": "FC(F)C=C[PH] + hydrogen atom ([H])", "enthalpy_of_homolysis_ev": 3.347}

NC1CC(=O)N(Br)C1:

{"bond": "N-H", "radicals_formed": "[NH]C1CC(=O)N(Br)C1 + hydrogen atom ([H])", "enthalpy_of_homolysis_ev": 4.375}
{"bond": "C-H", "radicals_formed": "NC1[CH]C(=O)N(Br)C1 + hydrogen atom ([H])", "enthalpy_of_homolysis_ev": 4.150}
{"bond": "C-H", "radicals_formed": "NC1[CH]N(Br)C(=O)C1 + hydrogen atom ([H])", "enthalpy_of_homolysis_ev": 4.087}
{"bond": "C-H", "radicals_formed": "N[C]1CC(=O)N(Br)C1 + hydrogen atom ([H])", "enthalpy_of_homolysis_ev": 3.978}
{"bond": "C-N", "radicals_formed": "amino radical ([NH2]) + O=C1C[CH]CN1Br", "enthalpy_of_homolysis_ev": 3.705}
{"bond": "Br-N", "radicals_formed": "NC1C[N]C(=O)C1 + bromine atom ([Br])", "enthalpy_of_homolysis_ev": 2.352}